Torsional profiles (computed, isolated molecules, the rest relaxed at each angle, atoms numbered as in the SMILES, hydrogens last, from a machine-learned potential, ±0.1 kcal/mol):

C#CCC1=CCCC1

C2-C3-C4-C5 angle (degrees),relative energy (kcal/mol)
-150,1.1
-120,0.4
-90,1.4
-60,2.7
-30,1.1
0,0.0
30,1.1
60,2.7
90,1.4
120,0.4
150,1.1
180,2.6

CO/C=C/Cl

C1-O2-C3-C4 angle (degrees),relative energy (kcal/mol)
-150,2.1
-120,3.0
-90,4.7
-60,5.0
-30,1.9
0,0.0
30,1.9
60,5.0
90,4.7
120,3.0
150,2.1
180,2.1